Electron affinities of radicals, computed (isolated molecules, 298.15 K, ±0.02 eV):

| radical | anion | electron affinity (eV) |
| --- | --- | --- |
| [C]#Cc1ccccc1CC | [C-]#Cc1ccccc1CC | 3.212 |
| [C]#Cc1ccccc1F | [C-]#Cc1ccccc1F | 3.305 |
| [C]#Cc1ccccc1N | [C-]#Cc1ccccc1N | 3.028 |
| C#Cc1ccccc1[NH] | C#Cc1ccccc1[NH-] | 1.943 |
| [C]#Cc1ccccc1N(C)C | [C-]#Cc1ccccc1N(C)C | 2.945 |
| [C]#Cc1ccccc1OC(C)=O | [C-]#Cc1ccccc1OC(C)=O | 3.424 |
| C#Cc1ccccc1OC([CH2])=O | C#Cc1ccccc1OC([CH2-])=O | 2.272 |
| [C]#Cc1ccccc1SC | [C-]#Cc1ccccc1SC | 3.354 |
| [C]#Cc1ccccc1[N+](=O)[O-] | [C-]#Cc1ccccc1[N+](=O)[O-] | 3.623 |